Computed conformers (isolated molecules, atoms numbered as in the SMILES, hydrogens last, ±0.4 kJ/mol):

**C=CO[C@@H](Br)/C=C/[N+](=O)[O-]**

| conformer | shape | energy above the lowest (kJ/mol) |
| --- | --- | --- |
| 1 | C1-C2-O3-C4 -6°; C2-O3-C4-Br5 77°; O3-C4-C6-C7 -3°; C6-C7-N8-O9 -1° | 0.0 |
| 2 | C1-C2-O3-C4 168°; C2-O3-C4-Br5 72°; O3-C4-C6-C7 -3°; C6-C7-N8-O9 178° | 3.7 |
| 3 | C1-C2-O3-C4 -6°; C2-O3-C4-Br5 78°; O3-C4-C6-C7 131°; C6-C7-N8-O9 -1° | 3.9 |
| 4 | C1-C2-O3-C4 -171°; C2-O3-C4-Br5 72°; O3-C4-C6-C7 132°; C6-C7-N8-O9 -1° | 7.7 |
| 5 | C1-C2-O3-C4 -167°; C2-O3-C4-Br5 -60°; O3-C4-C6-C7 5°; C6-C7-N8-O9 -180° | 10.1 |

**C=CO[C@@H](Br)/C=C\c1ccccc1**

| conformer | shape | energy above the lowest (kJ/mol) |
| --- | --- | --- |
| 1 | C1-C2-O3-C4 -6°; C2-O3-C4-Br5 78°; O3-C4-C6-C7 136°; C6-C7-C8-C9 40° | 0.0 |
| 2 | C1-C2-O3-C4 -172°; C2-O3-C4-Br5 73°; O3-C4-C6-C7 112°; C6-C7-C8-C9 -45° | 6.9 |
| 3 | C1-C2-O3-C4 -153°; C2-O3-C4-Br5 -66°; O3-C4-C6-C7 133°; C6-C7-C8-C9 38° | 9.1 |
| 4 | C1-C2-O3-C4 6°; C2-O3-C4-Br5 155°; O3-C4-C6-C7 133°; C6-C7-C8-C9 43° | 9.3 |
| 5 | C1-C2-O3-C4 -155°; C2-O3-C4-Br5 -70°; O3-C4-C6-C7 102°; C6-C7-C8-C9 141° | 11.4 |

**C=CO[C@@H](C#CC)/C=C\C(=O)OC**

| conformer | shape | energy above the lowest (kJ/mol) |
| --- | --- | --- |
| 1 | C1-C2-O3-C4 -3°; C2-O3-C4-C5 74°; O3-C4-C8-C9 149°; C8-C9-C10-O11 3°; C9-C10-O12-C13 180° | 0.0 |
| 2 | C1-C2-O3-C4 -4°; C2-O3-C4-C5 74°; O3-C4-C8-C9 149°; C8-C9-C10-O11 -178°; C9-C10-O12-C13 180° | 6.2 |
| 3 | C1-C2-O3-C4 176°; C2-O3-C4-C5 66°; O3-C4-C8-C9 147°; C8-C9-C10-O11 4°; C9-C10-O12-C13 180° | 6.2 |
| 4 | C1-C2-O3-C4 176°; C2-O3-C4-C5 67°; O3-C4-C8-C9 146°; C8-C9-C10-O11 4°; C9-C10-O12-C13 -180° | 6.2 |
| 5 | C1-C2-O3-C4 166°; C2-O3-C4-C5 163°; O3-C4-C8-C9 115°; C8-C9-C10-O11 -11°; C9-C10-O12-C13 180° | 6.8 |

**C=CO[C@@H](C#CC)/C=C\C(C)(C)C**

| conformer | shape | energy above the lowest (kJ/mol) |
| --- | --- | --- |
| 1 | C1-C2-O3-C4 -3°; C2-O3-C4-C5 73°; O3-C4-C8-C9 131°; C8-C9-C10-C11 175° | 0.0 |
| 2 | C1-C2-O3-C4 -3°; C2-O3-C4-C5 74°; O3-C4-C8-C9 112°; C8-C9-C10-C11 65° | 0.4 |
| 3 | C1-C2-O3-C4 -2°; C2-O3-C4-C5 73°; O3-C4-C8-C9 84°; C8-C9-C10-C11 8° | 2.1 |
| 4 | C1-C2-O3-C4 3°; C2-O3-C4-C5 163°; O3-C4-C8-C9 152°; C8-C9-C10-C11 117° | 2.4 |
| 5 | C1-C2-O3-C4 -171°; C2-O3-C4-C5 -63°; O3-C4-C8-C9 62°; C8-C9-C10-C11 26° | 6.3 |